**Bond dissociation enthalpy by substituent (calculated, isolated molecules, 298.15 K, from a machine-learned potential, ±2 kJ/mol)**

substituent: molecule, product, bond dissociation enthalpy (kJ/mol)
dimethylamino: CC(=O)Nc1cccc(OCN(C)C)c1, CC(=O)Nc1c[c]cc(OCN(C)C)c1 + [H], 471.4
ethynyl: C#CCOc1cccc(NC(C)=O)c1, C#CCOc1c[c]cc(NC(C)=O)c1 + [H], 472.2
methoxycarbonyl: COC(=O)COc1cccc(NC(C)=O)c1, COC(=O)COc1c[c]cc(NC(C)=O)c1 + [H], 472.3
formyl: CC(=O)Nc1cccc(OCC=O)c1, CC(=O)Nc1c[c]cc(OCC=O)c1 + [H], 472.7
carbamoyl: CC(=O)Nc1cccc(OCC(N)=O)c1, CC(=O)Nc1c[c]cc(OCC(N)=O)c1 + [H], 472.7
chloro: CC(=O)Nc1cccc(OCCl)c1, CC(=O)Nc1c[c]cc(OCCl)c1 + [H], 473.0
trifluoromethyl: CC(=O)Nc1cccc(OCC(F)(F)F)c1, CC(=O)Nc1c[c]cc(OCC(F)(F)F)c1 + [H], 473.2
bromo: CC(=O)Nc1cccc(OCBr)c1, CC(=O)Nc1c[c]cc(OCBr)c1 + [H], 473.2

carboxy: NC(CC(=O)O)C(=O)O, N[CH]C(=O)O + [CH2]C(=O)O, 282.3
mercapto: NC(S)CC(=O)O, N[CH]S + [CH2]C(=O)O, 324.4
fluoromethyl: NC(CF)CC(=O)O, N[CH]CF + [CH2]C(=O)O, 331.1
trifluoromethyl: NC(CC(=O)O)C(F)(F)F, N[CH]C(F)(F)F + [CH2]C(=O)O, 332.3
carboxymethyl: NC(CC(=O)O)CC(=O)O, N[CH]CC(=O)O + [CH2]C(=O)O, 334.2
aminomethyl: NCC(N)CC(=O)O, N[CH]CN + [CH2]C(=O)O, 338.5
2-oxopropyl: CC(=O)CC(N)CC(=O)O, CC(=O)C[CH]N + [CH2]C(=O)O, 338.7
propargyl: C#CCC(N)CC(=O)O, C#CC[CH]N + [CH2]C(=O)O, 338.8

aminomethyl: CC(=O)Nc1cc2cccc(CN)c2[nH]1, CC(=O)Nc1[c]c2cccc(CN)c2[nH]1 + [H], 502.9
trifluoromethyl: CC(=O)Nc1cc2cccc(C(F)(F)F)c2[nH]1, CC(=O)Nc1[c]c2cccc(C(F)(F)F)c2[nH]1 + [H], 503.0
cyclopropyl: CC(=O)Nc1cc2cccc(C3CC3)c2[nH]1, CC(=O)Nc1[c]c2cccc(C3CC3)c2[nH]1 + [H], 503.1
H: CC(=O)Nc1cc2ccccc2[nH]1, CC(=O)Nc1[c]c2ccccc2[nH]1 + [H], 503.6
tert-butyl: CC(=O)Nc1cc2cccc(C(C)(C)C)c2[nH]1, CC(=O)Nc1[c]c2cccc(C(C)(C)C)c2[nH]1 + [H], 503.8
acetamido: CC(=O)Nc1cc2cccc(NC(C)=O)c2[nH]1, CC(=O)Nc1[c]c2cccc(NC(C)=O)c2[nH]1 + [H], 504.2
fluoro: CC(=O)Nc1cc2cccc(F)c2[nH]1, CC(=O)Nc1[c]c2cccc(F)c2[nH]1 + [H], 504.9
nitro: CC(=O)Nc1cc2cccc([N+](=O)[O-])c2[nH]1, CC(=O)Nc1[c]c2cccc([N+](=O)[O-])c2[nH]1 + [H], 506.3